Isomers, computed (isolated molecules, 298.15 K, from a machine-learned potential, ±0.01 eV)

**C9H14OS**

| isomer | ΔH relative to the lowest isomer listed (eV) |
| --- | --- |
| C[S@](=O)/C(=C/C1CC1)C1CC1 | 0.000 |
| C[S@](=O)/C(=C\C1CC1)C1CC1 | 0.093 |

**C6H6ClN3O3**

| isomer | ΔH relative to the lowest isomer listed (eV) |
| --- | --- |
| O=C(c1nnon1)[C@@H]1[C@@H](Cl)C[C@H]1O | 0.000 |
| O=C(c1nnon1)[C@H]1[C@@H](Cl)C[C@H]1O | 0.037 |
| O=C(c1nnon1)[C@H]1[C@H](O)C[C@H]1Cl | 0.039 |
| O=C(c1nnon1)[C@H]1[C@@H](O)C[C@@H]1Cl | 0.072 |